## Bonds broken and formed, computed (gas phase, 298.15 K, bond dissociation enthalpies in kcal/mol, machine-learned potential, ±0.6 kcal/mol)

NCc1ccc2cc(S)oc2c1 + O (water) → Oc1ccc2cc(S)oc2c1 + CN (methylamine): ΔH 10.4 kcal/mol
  broken: C-C in NCc1ccc2cc(S)oc2c1 95.6, O-H in O (water) 118.6
  formed: C-O in Oc1ccc2cc(S)oc2c1 111.1, C-H in CN (methylamine) 92.7